Conformers of CCOc1cc([N+](=O)[O-])nnc1[C@@H](O)[C@@H]1CCCN1, calculated (gas phase, atoms numbered as in the SMILES, hydrogens last, machine-learned potential, ±0.4 kJ/mol)

| conformer | shape | energy above the lowest (kJ/mol) |
| --- | --- | --- |
| 1 | C1-C2-O3-C4 79°; C2-O3-C4-C5 1°; C5-C6-N7-O8 -6°; N11-C12-C13-O14 -34°; C12-C13-O14-H27 33°; hydrogen bond O14-H···N11 2.11 Å | 0.0 |
| 2 | C1-C2-O3-C4 179°; C2-O3-C4-C5 1°; C5-C6-N7-O8 179°; N11-C12-C13-O14 -53°; C12-C13-O14-H27 84°; hydrogen bond O14-H···N19 2.29 Å; hydrogen bond N19-H···N11 2.22 Å | 1.6 |
| 3 | C1-C2-O3-C4 178°; C2-O3-C4-C5 3°; C5-C6-N7-O8 -6°; N11-C12-C13-O14 130°; C12-C13-O14-H27 61° | 3.2 |
| 4 | C1-C2-O3-C4 79°; C2-O3-C4-C5 1°; C5-C6-N7-O8 178°; N11-C12-C13-O14 -26°; C12-C13-O14-H27 24°; hydrogen bond O14-H···N11 2.02 Å | 4.8 |
| 5 | C1-C2-O3-C4 179°; C2-O3-C4-C5 0°; C5-C6-N7-O8 3°; N11-C12-C13-O14 129°; C12-C13-O14-H27 62° | 9.1 |